## Computed isomers (isolated molecules, 298.15 K)

### C9H11F3O (±0.01 eV)

isomer: relative enthalpy (eV)
- C=CC/C=C/[C@H]1C[C@@H]1OC(F)(F)F: 0.000
- C=CC/C=C/[C@H]1C[C@H]1OC(F)(F)F: 0.019
- C=CC/C=C\[C@H]1C[C@@H]1OC(F)(F)F: 0.031
- C=CC/C=C\[C@H]1C[C@H]1OC(F)(F)F: 0.053

### C8H10ClNO2 (±0.02 eV)

- C#C[C@H](CC(C)=O)C(=O)NCCl: 0.000
- C#C[C@H]1C[C@@]1(Cl)O[C@@H](C)NC=O: 1.318

### C8H13NO (±0.009 eV)

- C=C(/C=C/[C@H]1CO1)N(C)C: 0.000
- C=C(/C=C\[C@H]1CO1)N(C)C: 0.045

### C12H14O5 (±0.03 eV)

- O=C(O)CCOC(=O)OCCc1ccccc1: 0.000
- COc1ccc(CC(=O)[C@H](O)OC(C)=O)cc1: 1.017

### C11H12O4 (±0.03 eV)

- O=C(CCO)OC(=O)Cc1ccccc1: 0.000
- O=C(CO)OC(=O)CCc1ccccc1: 0.049
- O=C(O)CCC(=O)COc1ccccc1: 0.184
- COc1ccc(CC(=O)C=C(O)O)cc1: 0.494
- COCC(=O)OC(=O)Cc1ccccc1: 0.547
- CC(=O)OCC(=O)COc1ccccc1: 0.679
- O=C(/C=C(\O)CO)COc1ccccc1: 1.128
- CC(=O)CCC(=O)C(=O)Cc1ccco1: 1.272
- O=C(CCO)C(=O)COc1ccccc1: 1.407
- CC(=O)O/C=C\OCOc1ccccc1: 1.477
- COCC(=O)C(=O)COc1ccccc1: 2.022
- C=C[C@H](O/C=C\CC(=O)O)c1ccco1: 2.124

### C5H9F3N2O3 (±0.02 eV)

- N[C@H](OC(F)(F)F)C(=O)NCCO: 0.000
- CO[C@H](N)C(=O)NCOC(F)(F)F: 0.356
- CN(C)[C@H](NOC(F)(F)F)C(=O)O: 1.642

### C5H7NO2 (±0.016 eV)

- OCc1ccc(O)[nH]1: 0.000
- CC(=O)O/C=C\C=N: 0.170
- C=C[C@H](N=C=O)OC: 0.620
- NC#CCCC(=O)O: 0.699

### C7H17NS (±0.018 eV)

- CC(C)(C)C[C@H](N)CS: 0.000
- CSC[C@H](N)CC(C)C: 0.066
- CSCCCCCCN: 0.321
- CSC(C)(C)CN(C)C: 0.654
- CSC[C@H](C)CN(C)C: 0.663
- CS[C@H](C)CCN(C)C: 0.665
- CSCC(C)(C)N(C)C: 0.704
- CSCC[C@H](C)N(C)C: 0.716